# Geometry, calculated (isolated molecules, Å, at the energy minimum)

27
C12H14O
C -1.693 0.022 -0.154
H 0.108 -1.282 -4.590
H 2.342 -0.748 2.379
H -2.945 0.300 1.628
H 2.446 0.364 -1.346
C -1.976 -0.063 1.302
C 1.782 -0.613 -3.272
H 0.346 -1.306 0.874
C -1.778 1.350 -0.851
H -2.160 1.364 -1.860
H -1.449 -0.541 3.259
H 2.686 -0.873 -3.791
C 0.519 -0.835 -3.705
C -1.137 -0.553 2.220
C 1.657 0.031 -1.997
C 0.218 -1.128 1.943
H -2.006 2.216 -0.247
C -0.432 0.705 -0.635
C 1.260 0.952 2.918
O -0.386 -0.375 -2.795
C 1.363 -0.286 2.438
H -2.008 -0.823 -0.755
H 2.134 1.494 3.250
H 0.289 -2.110 2.421
H 0.303 1.451 2.993
C 0.325 0.152 -1.758
H 0.192 1.134 0.135
SMILES: C=CC/C=C\[C@H]1C[C@@H]1c1ccco1

23
C10H12O
H -0.673 -0.480 0.196
H -1.754 0.671 2.117
C -1.171 2.158 -0.092
H 0.684 2.180 0.974
H 1.952 0.193 1.698
C 1.240 -2.475 -0.402
C -0.217 1.600 0.828
C 2.117 -3.607 -0.876
C 1.330 -0.412 1.043
C 1.896 -1.509 0.510
H 2.472 -4.183 -0.021
H 2.995 -3.211 -1.386
H 1.555 -4.249 -1.547
C -0.033 0.084 0.853
C -0.690 0.803 2.006
H 2.928 -1.721 0.759
H -3.888 3.401 -1.297
O 0.079 -2.386 -0.757
H -3.180 2.431 -2.589
H -2.575 4.056 -2.274
C -1.981 2.609 -0.865
C -2.958 3.152 -1.804
H -0.129 0.892 2.925
SMILES: CC#C[C@H]1C[C@@H]1/C=C\C(C)=O

23
C10H12O
C 0.254 -1.742 1.929
C 0.885 1.831 2.160
C 0.717 -1.433 0.531
H 0.329 -1.699 -2.154
H 1.337 -2.182 0.057
H -2.655 -0.394 -4.173
H -0.187 3.602 1.768
C 1.356 -0.737 1.727
C 1.102 0.659 1.967
H -1.715 0.646 -2.098
C -0.258 -0.916 -1.686
O -0.632 0.185 -3.864
C 0.628 3.248 2.397
H 0.515 -2.701 2.350
H 2.356 -1.069 1.968
H 1.511 3.843 2.168
H 0.358 3.426 3.436
H -1.443 -1.769 -4.039
C -0.153 -0.674 -0.377
C -1.707 -0.749 -3.788
H -0.736 0.128 0.065
H -0.707 -1.348 2.224
C -1.155 -0.156 -2.568
SMILES: CC#C[C@H]1C[C@H]1/C=C/[C@@H]1CO1